Computed conformers (gas phase, atoms numbered as in the SMILES, hydrogens last, machine-learned potential, ±0.004 eV):

**CC(=O)N[C@@]12NCOCC[C@@]13C[C@H](Br)[C@@H]3SCS2**

conformer,shape,ΔE (eV)
1,C1-C2-N4-C5 170°; C2-N4-C5-N6 -46°; N4 on C5 axial; N6 on C5 equatorial; C10 on C11 axial; C12 on C11 equatorial; C13 on C15 equatorial,0.000
2,C1-C2-N4-C5 -161°; C2-N4-C5-N6 150°; N4 on C5 axial; N6 on C5 equatorial; C10 on C11 axial; C12 on C11 equatorial; C13 on C15 equatorial,0.016
3,C1-C2-N4-C5 172°; C2-N4-C5-N6 47°; N4 on C5 axial; N6 on C5 equatorial; C10 on C11 axial; C12 on C11 equatorial; C13 on C15 equatorial; hydrogen bond N6-H···O3 2.05 Å,0.102
4,C1-C2-N4-C5 178°; C2-N4-C5-N6 51°; hydrogen bond N6-H···O3 2.28 Å,0.107
5,C1-C2-N4-C5 172°; C2-N4-C5-N6 -43°; hydrogen bond N6-H···O3 2.07 Å,0.163

**CC(=O)N[C@@]12NCOCC[C@@]13C[C@H](Br)[C@H]3SCS2**

conformer,shape,ΔE (eV)
1,C1-C2-N4-C5 -165°; C2-N4-C5-N6 -173°,0.000
2,C1-C2-N4-C5 -170°; C2-N4-C5-N6 -173°,0.003
3,C1-C2-N4-C5 -179°; C2-N4-C5-N6 43°; hydrogen bond N6-H···O3 2.27 Å,0.018
4,C1-C2-N4-C5 -176°; C2-N4-C5-N6 50°,0.114
5,C1-C2-N4-C5 175°; C2-N4-C5-N6 56°; hydrogen bond N6-H···O3 2.04 Å,0.139